Bond dissociation enthalpies, computed (isolated molecules, 298.15 K, from a machine-learned potential, ±2 kJ/mol)

CSSCc1ccc(C)cc1

| bond | radicals formed | bond dissociation enthalpy (kJ/mol) |
| --- | --- | --- |
| C-S | CS[S] + [CH2]c1ccc(C)cc1 | 203 |
| C-S | [CH3] (methyl radical) + Cc1ccc(CS[S])cc1 | 252 |
| S-S | C[S] + Cc1ccc(C[S])cc1 | 281 |
| C-H | CSS[CH]c1ccc(C)cc1 + [H] (hydrogen atom) | 362 |
| C-H | [CH2]c1ccc(CSSC)cc1 + [H] (hydrogen atom) | 374 |
| C-H | [CH2]SSCc1ccc(C)cc1 + [H] (hydrogen atom) | 402 |
| C-C | [CH2]SSC + Cc1cc[c]cc1 | 416 |
| C-C | CSSCc1cc[c]cc1 + [CH3] (methyl radical) | 433 |
| C-H | CSSCc1c[c]c(C)cc1 + [H] (hydrogen atom) | 471 |
| C-H | CSSCc1[c]cc(C)cc1 + [H] (hydrogen atom) | 472 |

O=C(O)c1cccc2cc(O)[nH]c12

| bond | radicals formed | bond dissociation enthalpy (kJ/mol) |
| --- | --- | --- |
| O-H | [O]c1cc2cccc(C(=O)O)c2[nH]1 + [H] (hydrogen atom) | 299 |
| N-H | O=C(O)c1cccc2c1[N]C(O)=C2 + [H] (hydrogen atom) | 382 |
| C-O | O=[C]c1cccc2cc(O)[nH]c12 + [OH] (hydroxyl radical) | 461 |
| O-H | [O]C(=O)c1cccc2cc(O)[nH]c12 + [H] (hydrogen atom) | 465 |
| C-C | O=[C]O + Oc1cc2ccc[c]c2[nH]1 | 471 |
| C-H | O=C(O)c1cc[c]c2cc(O)[nH]c12 + [H] (hydrogen atom) | 473 |
| C-H | O=C(O)c1c[c]cc2cc(O)[nH]c12 + [H] (hydrogen atom) | 474 |
| C-H | O=C(O)c1[c]ccc2cc(O)[nH]c12 + [H] (hydrogen atom) | 478 |
| C-O | O=C(O)c1cccc2c[c][nH]c12 + [OH] (hydroxyl radical) | 491 |
| C-H | O=C(O)c1cccc2[c]c(O)[nH]c12 + [H] (hydrogen atom) | 506 |

CN=CC1CC1

| bond | radicals formed | bond dissociation enthalpy (kJ/mol) |
| --- | --- | --- |
| C-N | [CH3] (methyl radical) + [N]=CC1CC1 | 314 |
| C-H | [CH2]N=CC1CC1 + [H] (hydrogen atom) | 368 |
| C-H | CN=[C]C1CC1 + [H] (hydrogen atom) | 405 |
| C-H | CN=C[C]1CC1 + [H] (hydrogen atom) | 420 |
| C-C | [CH]=NC + [CH]1CC1 | 420 |
| C-H | CN=CC1[CH]C1 + [H] (hydrogen atom) | 456 |